A relaxed molecule, computed positions (Å). Atoms in the order of the SMILES, hydrogens last

29
C13H14NP
C -1.002 -3.595 -0.374
P 0.716 -3.481 0.276
C 1.660 -3.483 -1.296
C 0.764 -1.718 0.631
C 1.528 -0.682 0.234
C 0.910 0.317 1.190
C 0.207 1.508 0.609
C -0.530 1.393 -0.574
C -1.209 2.481 -1.097
C -1.159 3.712 -0.439
C -1.858 4.842 -0.979
N -2.424 5.754 -1.415
C -0.426 3.843 0.740
C 0.249 2.744 1.254
C -0.002 -0.880 1.645
H -1.183 -2.879 -1.176
H -1.175 -4.604 -0.748
H -1.708 -3.412 0.435
H 1.607 -4.475 -1.743
H 1.274 -2.748 -2.002
H 2.709 -3.265 -1.090
H 2.324 -0.582 -0.492
H 1.584 0.641 1.985
H -0.563 0.441 -1.086
H -1.776 2.388 -2.013
H -0.388 4.797 1.244
H 0.818 2.846 2.168
H 0.113 -1.174 2.689
H -1.059 -0.733 1.421

Bonds of each atom but hydrogen, with their lengths:
C1: P2 1.840, H16 1.090, H17 1.090, H18 1.089
P2: C1 1.840, C3 1.834, C4 1.799
C3: P2 1.834, H19 1.089, H20 1.090, H21 1.091
C4: P2 1.799, C5 1.347, C15 1.522
C5: C4 1.347, C6 1.515, H22 1.082
C6: C5 1.515, C7 1.500, C15 1.572, H23 1.091
C7: C6 1.500, C8 1.399, C14 1.395
C8: C7 1.399, C9 1.385, H24 1.081
C9: C8 1.385, C10 1.397, H25 1.081
C10: C9 1.397, C11 1.434, C13 1.394
C11: C10 1.434, N12 1.159
N12: C11 1.159
C13: C10 1.394, C14 1.388, H26 1.080
C14: C7 1.395, C13 1.388, H27 1.081
C15: C4 1.522, C6 1.572, H28 1.091, H29 1.090

Double bond: C4=C5
Triple bond: C11#N12
Aromatic bonds: C7:C8, C7:C14, C8:C9, C9:C10, C10:C13, C13:C14

C6 [C@@H]: H23, C7, C15 clockwise seen from C5

SMILES: CP(C)C1=C[C@@H](c2ccc(C#N)cc2)C1